**Calculated conformers (isolated molecules, atoms numbered as in the SMILES, hydrogens last, from a machine-learned potential, ±0.1 kcal/mol)**

CCC(N)(O)CC:

conformer: shape | ΔE (kcal/mol)
1: C1-C2-C3-N4 -178°; C2-C3-N4-H13 -169°; C2-C3-O5-H15 -75°; C2-C3-C6-C7 57° | 0.00
2: C1-C2-C3-N4 65°; C2-C3-N4-H13 57°; C2-C3-O5-H15 -50°; C2-C3-C6-C7 -57° | 0.03
3: C1-C2-C3-N4 -55°; C2-C3-N4-H13 68°; C2-C3-O5-H15 -177°; C2-C3-C6-C7 -59° | 0.45
4: C1-C2-C3-N4 61°; C2-C3-N4-H13 -56°; C2-C3-O5-H15 62°; C2-C3-C6-C7 -178° | 0.51
5: C1-C2-C3-N4 -179°; C2-C3-N4-H13 -52°; C2-C3-O5-H15 60°; C2-C3-C6-C7 83° | 2.69

CC(=O)N[C@@H]1CCC(=O)[C@@H](NC(C)=O)C1:

1: C1-C2-N4-C5 -176°; C2-N4-C5-C6 -71°; C8-C10-N11-C12 -163°; C10-N11-C12-C13 174° | 0.00
2: C1-C2-N4-C5 -177°; C2-N4-C5-C6 -70°; C8-C10-N11-C12 -163°; C10-N11-C12-C13 173° | 0.01
3: C1-C2-N4-C5 -171°; C2-N4-C5-C6 -158°; C8-C10-N11-C12 -159°; C10-N11-C12-C13 173° | 1.35
4: C1-C2-N4-C5 -168°; C2-N4-C5-C6 -163°; C8-C10-N11-C12 -160°; C10-N11-C12-C13 173° | 1.35
5: C1-C2-N4-C5 1°; C2-N4-C5-C6 -87°; C8-C10-N11-C12 -160°; C10-N11-C12-C13 176° | 1.82

C[C@@H]1C[C@]2(Cc3ccnc(N(C)C)c3)N[C@]2(N(C)CC(F)F)O1:

1: C3-C4-C5-C6 -65°; C4-C5-C6-C7 111°; N9-C10-N11-C12 168°; N15-C16-N17-C18 -64°; C16-N17-C19-C20 -70° | 0.00
2: C3-C4-C5-C6 37°; C4-C5-C6-C7 -87°; N9-C10-N11-C12 -15°; N15-C16-N17-C18 -71°; C16-N17-C19-C20 -149° | 0.14
3: C3-C4-C5-C6 56°; C4-C5-C6-C7 -88°; N9-C10-N11-C12 -18°; N15-C16-N17-C18 170°; C16-N17-C19-C20 -67° | 0.31
4: C3-C4-C5-C6 59°; C4-C5-C6-C7 92°; N9-C10-N11-C12 -164°; N15-C16-N17-C18 170°; C16-N17-C19-C20 138° | 0.73
5: C3-C4-C5-C6 -140°; C4-C5-C6-C7 88°; N9-C10-N11-C12 18°; N15-C16-N17-C18 -68°; C16-N17-C19-C20 -142° | 1.57

CN(/C=C\[C@@H]1CO1)CF:

1: C1-N2-C3-C4 -147°; C3-C4-C5-C6 -132°; C1-N2-C8-F9 72° | 0.00
2: C1-N2-C3-C4 1°; C3-C4-C5-C6 166°; C1-N2-C8-F9 74° | 0.07
3: C1-N2-C3-C4 158°; C3-C4-C5-C6 179°; C1-N2-C8-F9 61° | 0.93
4: C1-N2-C3-C4 167°; C3-C4-C5-C6 -55°; C1-N2-C8-F9 64° | 2.24